Isomers (calculated, gas phase, 298.15 K, machine-learned potential, ±0.3 kcal/mol)

C17H15N5

isomer,relative enthalpy (kcal/mol)
C(=N/c1cccc2cccnc12)/[C@@H]1CCCc2nnncc21,0.1
C(=N\c1cccc2cccnc12)/[C@@H]1CCCc2nnncc21,0.0

C8H18

isomer,relative enthalpy (kcal/mol)
CCC[C@@H](C)C(C)C,1.8
CC(C)CC(C)(C)C,0.0